Bond strengths (computed, isolated molecules, 298.15 K, ±0.5 kcal/mol):

**COC(=O)C1C=CC=CC1=O**

bond	radicals formed	bond dissociation enthalpy (kcal/mol)
C-H	COC(=O)C1C=CC=[C]C1=O + [H] (hydrogen atom)	114.2
C-H	COC(=O)C1C=[C]C=CC1=O + [H] (hydrogen atom)	112.4
C-H	COC(=O)C1[C]=CC=CC1=O + [H] (hydrogen atom)	111.0
C-H	COC(=O)C1C=C[C]=CC1=O + [H] (hydrogen atom)	110.5
C-H	[CH2]OC(=O)C1C=CC=CC1=O + [H] (hydrogen atom)	100.0
C-O	C[O] (methoxy radical) + O=[C]C1C=CC=CC1=O	99.6
C-O	[CH3] (methyl radical) + [O]C(=O)C1C=CC=CC1=O	88.8
C-H	COC(=O)[C]1C=CC=CC1=O + [H] (hydrogen atom)	68.7
C-C	CO[C]=O + O=C1[CH]C=CC=C1	58.8

**C#Cc1occc1Cc1ccccc1**

bond	radicals formed	bond dissociation enthalpy (kcal/mol)
C-C	[C]#C + [c]1occc1Cc1ccccc1	148.0
C-H	[C]#Cc1occc1Cc1ccccc1 + [H] (hydrogen atom)	122.7
C-H	C#Cc1oc[c]c1Cc1ccccc1 + [H] (hydrogen atom)	120.2
C-H	C#Cc1o[c]cc1Cc1ccccc1 + [H] (hydrogen atom)	119.5
C-H	C#Cc1occc1Cc1cc[c]cc1 + [H] (hydrogen atom)	112.9
C-H	C#Cc1occc1Cc1[c]cccc1 + [H] (hydrogen atom)	112.6
C-H	C#Cc1occc1Cc1c[c]ccc1 + [H] (hydrogen atom)	112.5
C-C	C#Cc1[c]cco1 + [CH2]c1ccccc1 (benzyl radical)	99.6
C-C	C#Cc1occc1[CH2] + [c]1ccccc1 (phenyl radical)	90.0
C-H	C#Cc1occc1[CH]c1ccccc1 + [H] (hydrogen atom)	83.5

**Oc1ccc(S)s1**

bond	radicals formed	bond dissociation enthalpy (kcal/mol)
C-H	Oc1[c]cc(S)s1 + [H] (hydrogen atom)	116.2
C-H	Oc1c[c]c(S)s1 + [H] (hydrogen atom)	115.8
C-O	[OH] (hydroxyl radical) + Sc1cc[c]s1	110.2
C-S	Oc1cc[c]s1 + [SH] (sulfanyl radical)	92.6
S-H	Oc1ccc([S])s1 + [H] (hydrogen atom)	71.6
O-H	[O]c1ccc(S)s1 + [H] (hydrogen atom)	68.5

**CS(=O)(=O)CC(=O)Cc1ccc(N)cc1**

bond	radicals formed	bond dissociation enthalpy (kcal/mol)
C-H	CS(=O)(=O)CC(=O)Cc1c[c]c(N)cc1 + [H] (hydrogen atom)	113.3
C-H	CS(=O)(=O)CC(=O)Cc1[c]cc(N)cc1 + [H] (hydrogen atom)	112.8
C-N	CS(=O)(=O)CC(=O)Cc1cc[c]cc1 + [NH2] (amino radical)	104.7
C-H	[CH2]S(=O)(=O)CC(=O)Cc1ccc(N)cc1 + [H] (hydrogen atom)	104.6
C-H	CS(=O)(=O)[CH]C(=O)Cc1ccc(N)cc1 + [H] (hydrogen atom)	99.2
C-C	[CH2]C(=O)CS(C)(=O)=O + Nc1cc[c]cc1	98.9
N-H	CS(=O)(=O)CC(=O)Cc1ccc([NH])cc1 + [H] (hydrogen atom)	91.4
C-C	[CH2]S(C)(=O)=O + Nc1ccc(C[C]=O)cc1	87.3
C-H	CS(=O)(=O)CC(=O)[CH]c1ccc(N)cc1 + [H] (hydrogen atom)	81.0
C-C	CS(=O)(=O)C[C]=O + [CH2]c1ccc(N)cc1	75.5
C-S	[CH3] (methyl radical) + Nc1ccc(CC(=O)C[S](=O)=O)cc1	73.9
C-S	C[S](=O)=O + [CH2]C(=O)Cc1ccc(N)cc1	66.5

**CCC(Cl)C(=O)O**

bond	radicals formed	bond dissociation enthalpy (kcal/mol)
O-H	CCC(Cl)C([O])=O + [H] (hydrogen atom)	109.5
C-O	CCC(Cl)[C]=O + [OH] (hydroxyl radical)	107.7
C-H	[CH2]CC(Cl)C(=O)O + [H] (hydrogen atom)	101.6
C-H	C[CH]C(Cl)C(=O)O + [H] (hydrogen atom)	97.8
C-C	[CH3] (methyl radical) + [CH2]C(Cl)C(=O)O	90.0
C-H	CC[C](Cl)C(=O)O + [H] (hydrogen atom)	88.9
C-C	CC[CH]Cl + O=[C]O	86.5
C-C	[CH2]C (ethyl radical) + O=C(O)[CH]Cl	82.0
C-Cl	CC[CH]C(=O)O + [Cl] (chlorine atom)	75.0